# Computed conformers of O=C(NC1CCCC1)[C@@H]1CC[C@H]2CCOC[C@H]2O1 (isolated molecules, atoms numbered as in the SMILES, hydrogens last, ±0.1 kcal/mol)

conformer	shape	relative energy (kcal/mol)
1	O1-C2-N3-C4 3°; C2-N3-C4-C5 75°; O1-C2-C9-C10 -25°; C2 on C9 axial; C13 on C12 axial; C16 on C17 equatorial; C11 on C12 equatorial; O18 on C17 axial	0.00
2	O1-C2-N3-C4 2°; C2-N3-C4-C5 169°; O1-C2-C9-C10 -27°; C2 on C9 axial; C13 on C12 axial; C16 on C17 equatorial; C11 on C12 equatorial; O18 on C17 axial	0.48
3	O1-C2-N3-C4 -1°; C2-N3-C4-C5 -166°; O1-C2-C9-C10 -60°; C2 on C9 equatorial; C13 on C12 equatorial; C16 on C17 axial; C11 on C12 axial; O18 on C17 equatorial	1.04
4	O1-C2-N3-C4 -3°; C2-N3-C4-C5 -99°; O1-C2-C9-C10 -63°; C2 on C9 equatorial; C13 on C12 equatorial; C16 on C17 axial; C11 on C12 axial; O18 on C17 equatorial	1.07
5	O1-C2-N3-C4 -2°; C2-N3-C4-C5 -172°; O1-C2-C9-C10 -48°	3.51